## Conformers, calculated (isolated molecules, atoms numbered as in the SMILES, hydrogens last, ±0.1 kcal/mol)

### CN(C)[C@@H](N)CCc1ccccc1

| conformer | shape | relative energy (kcal/mol) |
| --- | --- | --- |
| 1 | C1-N2-C4-N5 66°; N2-C4-N5-H21 -149°; N2-C4-C6-C7 52°; C4-C6-C7-C8 60°; C6-C7-C8-C9 80° | 0.00 |
| 2 | C1-N2-C4-N5 -176°; N2-C4-N5-H21 48°; N2-C4-C6-C7 -178°; C4-C6-C7-C8 -61°; C6-C7-C8-C9 104° | 1.00 |
| 3 | C1-N2-C4-N5 -177°; N2-C4-N5-H21 47°; N2-C4-C6-C7 -58°; C4-C6-C7-C8 178°; C6-C7-C8-C9 82° | 1.18 |
| 4 | C1-N2-C4-N5 64°; N2-C4-N5-H21 63°; N2-C4-C6-C7 159°; C4-C6-C7-C8 178°; C6-C7-C8-C9 -176° | 1.57 |
| 5 | C1-N2-C4-N5 60°; N2-C4-N5-H21 64°; N2-C4-C6-C7 -56°; C4-C6-C7-C8 -180°; C6-C7-C8-C9 84° | 1.67 |

### CP(C)COC(=O)Cc1ccc(F)cc1

| conformer | shape | relative energy (kcal/mol) |
| --- | --- | --- |
| 1 | C1-P2-C4-O5 -50°; P2-C4-O5-C6 -101°; C4-O5-C6-O7 -4°; O5-C6-C8-C9 -79°; C6-C8-C9-C10 96° | 0.00 |
| 2 | C1-P2-C4-O5 -50°; P2-C4-O5-C6 -102°; C4-O5-C6-O7 -4°; O5-C6-C8-C9 -83°; C6-C8-C9-C10 97° | 0.01 |
| 3 | C1-P2-C4-O5 49°; P2-C4-O5-C6 166°; C4-O5-C6-O7 3°; O5-C6-C8-C9 76°; C6-C8-C9-C10 76° | 1.52 |

### COc1ccc([C@@H](O)CP(C)C)cc1

| conformer | shape | relative energy (kcal/mol) |
| --- | --- | --- |
| 1 | C1-O2-C3-C4 -2°; C5-C6-C7-O8 -45°; C6-C7-O8-H21 -53°; C6-C7-C9-P10 60°; C7-C9-P10-C11 -91° | 0.00 |
| 2 | C1-O2-C3-C4 -180°; C5-C6-C7-O8 170°; C6-C7-O8-H21 79°; C6-C7-C9-P10 -65°; C7-C9-P10-C11 -165° | 0.18 |
| 3 | C1-O2-C3-C4 0°; C5-C6-C7-O8 134°; C6-C7-O8-H21 -53°; C6-C7-C9-P10 177°; C7-C9-P10-C11 -171° | 0.59 |
| 4 | C1-O2-C3-C4 -1°; C5-C6-C7-O8 -29°; C6-C7-O8-H21 168°; C6-C7-C9-P10 178°; C7-C9-P10-C11 -84° | 0.66 |
| 5 | C1-O2-C3-C4 180°; C5-C6-C7-O8 -35°; C6-C7-O8-H21 168°; C6-C7-C9-P10 178°; C7-C9-P10-C11 -83° | 0.77 |

### Fc1ccc(CO/C=C/[SiH3])cc1

| conformer | shape | relative energy (kcal/mol) |
| --- | --- | --- |
| 1 | C4-C5-C6-O7 90°; C5-C6-O7-C8 180°; C6-O7-C8-C9 0° | 0.00 |
| 2 | C4-C5-C6-O7 37°; C5-C6-O7-C8 74°; C6-O7-C8-C9 0° | 0.00 |
| 3 | C4-C5-C6-O7 39°; C5-C6-O7-C8 68°; C6-O7-C8-C9 -174° | 1.40 |
| 4 | C4-C5-C6-O7 42°; C5-C6-O7-C8 67°; C6-O7-C8-C9 -180° | 1.41 |
| 5 | C4-C5-C6-O7 139°; C5-C6-O7-C8 -69°; C6-O7-C8-C9 173° | 1.41 |

### Fc1ccc(CO/C=C\[SiH3])cc1

| conformer | shape | relative energy (kcal/mol) |
| --- | --- | --- |
| 1 | C4-C5-C6-O7 35°; C5-C6-O7-C8 70°; C6-O7-C8-C9 -161° | 0.00 |
| 2 | C4-C5-C6-O7 133°; C5-C6-O7-C8 -70°; C6-O7-C8-C9 159° | 0.10 |
| 3 | C4-C5-C6-O7 -46°; C5-C6-O7-C8 176°; C6-O7-C8-C9 179° | 0.99 |
| 4 | C4-C5-C6-O7 70°; C5-C6-O7-C8 -174°; C6-O7-C8-C9 -167° | 1.14 |